Heats of reaction, calculated (gas phase, 298.15 K, machine-learned potential, ±0.03 eV):

reaction: type | heat of reaction (eV)
NCc1cscc1F + chlorine (ClCl) → NCc1csc(Cl)c1F + hydrogen chloride (Cl): chlorination of the aromatic ring | -1.029
NCc1cscc1F + chlorine (ClCl) → NC(Cl)c1cscc1F + hydrogen chloride (Cl): chlorination of a saturated carbon | -1.429
NCc1cscc1O + chlorine (ClCl) → NCc1c(O)csc1Cl + hydrogen chloride (Cl): chlorination of the aromatic ring | -1.137
NCc1cscc1O + methane (C) → methylamine (CN) + Cc1cscc1O: exchange of groups with methane | 0.367
Nc1ccsc1 + nitric acid (O[N+](=O)[O-]) → Nc1cscc1[N+](=O)[O-] + water (O): nitration of the aromatic ring with nitric acid | -1.344
Nc1ccsc1 + nitric acid (O[N+](=O)[O-]) → Nc1csc([N+](=O)[O-])c1 + water (O): nitration of the aromatic ring with nitric acid | -1.167